Bond dissociation enthalpies (computed, gas phase, 298.15 K, machine-learned potential, ±0.5 kcal/mol):

CCCCCCBr:

bond: radicals formed | bond dissociation enthalpy (kcal/mol)
C-C: [CH3] + [CH2]CCCCBr | 89.5
C-C: [CH2]C + [CH2]CCCBr | 88.4
C-C: [CH2]CC + [CH2]CCBr | 89.2
C-C: [CH2]CCC + [CH2]CBr | 87.1
C-C: [CH2]CCCC + [CH2]Br | 89.8
C-Br: [CH2]CCCCC + [Br] | 71.4
C-H: [CH2]CCCCCBr + [H] | 101.4
C-H: C[CH]CCCCBr + [H] | 98.8
C-H: CC[CH]CCCBr + [H] | 99.0
C-H: CCC[CH]CCBr + [H] | 99.1
C-H: CCCC[CH]CBr + [H] | 95.9
C-H: CCCCC[CH]Br + [H] | 98.7

CCCCCCC(C)(C)C:

C-C: [CH3] + [CH2]CCCCC(C)(C)C | 89.3
C-C: [CH2]C + [CH2]CCCC(C)(C)C | 88.4
C-C: [CH2]CC + [CH2]CCC(C)(C)C | 88.9
C-C: [CH2]CCC + [CH2]CC(C)(C)C | 88.1
C-C: [CH2]CCCC + [CH2]C(C)(C)C | 88.6
C-C: [CH2]CCCCC + C[C](C)C | 85.7
C-C: CCCCCC[C](C)C + [CH3] | 87.2
C-H: [CH2]CCCCCC(C)(C)C + [H] | 101.3
C-H: C[CH]CCCCC(C)(C)C + [H] | 98.6
C-H: CC[CH]CCCC(C)(C)C + [H] | 98.9
C-H: CCC[CH]CCC(C)(C)C + [H] | 98.9
C-H: CCCC[CH]CC(C)(C)C + [H] | 98.4
C-H: CCCCC[CH]C(C)(C)C + [H] | 99.4
C-H: [CH2]C(C)(C)CCCCCC + [H] | 102.0

CCCCCCC(C)C:

C-C: [CH3] + [CH2]CCCCC(C)C | 88.8
C-C: [CH2]C + [CH2]CCCC(C)C | 87.9
C-C: [CH2]CC + [CH2]CCC(C)C | 88.2
C-C: [CH2]CCC + [CH2]CC(C)C | 88.0
C-C: [CH2]CCCC + [CH2]C(C)C | 88.0
C-C: [CH2]CCCCC + C[CH]C | 86.5
C-C: C[CH]CCCCCC + [CH3] | 87.8
C-H: [CH2]CCCCCC(C)C + [H] | 100.8
C-H: C[CH]CCCCC(C)C + [H] | 98.1
C-H: CC[CH]CCCC(C)C + [H] | 98.7
C-H: CCC[CH]CCC(C)C + [H] | 98.3
C-H: CCCC[CH]CC(C)C + [H] | 98.4
C-H: CCCCC[CH]C(C)C + [H] | 98.7
C-H: CCCCCC[C](C)C + [H] | 96.6
C-H: [CH2]C(C)CCCCCC + [H] | 101.7

CCCCCCC1CC1:

C-C: [CH3] + [CH2]CCCCC1CC1 | 88.8
C-C: [CH2]C + [CH2]CCCC1CC1 | 87.9
C-C: [CH2]CC + [CH2]CCC1CC1 | 88.2
C-C: [CH2]CCC + [CH2]CC1CC1 | 88.2
C-C: [CH2]CCCC + [CH2]C1CC1 | 85.6
C-C: [CH2]CCCCC + [CH]1CC1 | 97.6
C-H: [CH2]CCCCCC1CC1 + [H] | 101.4
C-H: C[CH]CCCCC1CC1 + [H] | 98.5
C-H: CC[CH]CCCC1CC1 + [H] | 98.4
C-H: CCC[CH]CCC1CC1 + [H] | 98.6
C-H: CCCC[CH]CC1CC1 + [H] | 99.0
C-H: CCCCC[CH]C1CC1 + [H] | 96.5
C-H: CCCCCC[C]1CC1 + [H] | 105.5
C-H: CCCCCCC1[CH]C1 + [H] | 108.5

CCCCCCCC:

C-C: [CH3] + [CH2]CCCCCC | 88.9
C-C: [CH2]C + [CH2]CCCCC | 87.8
C-C: [CH2]CC + [CH2]CCCC | 88.1
C-C: [CH2]CCC + [CH2]CCC | 88.0
C-H: [CH2]CCCCCCC + [H] | 100.8
C-H: C[CH]CCCCCC + [H] | 98.4
C-H: CC[CH]CCCCC + [H] | 98.4
C-H: CCC[CH]CCCC + [H] | 98.6

CCCCCCNC(C)=O:

C-C: [CH3] + [CH2]CCCCNC(C)=O | 89.6
C-C: [CH2]C + [CH2]CCCNC(C)=O | 88.7
C-C: [CH2]CC + [CH2]CCNC(C)=O | 89.1
C-C: [CH2]CCC + [CH2]CNC(C)=O | 89.9
C-C: [CH2]CCCC + [CH2]NC(C)=O | 83.5
C-N: [CH2]CCCCC + CC([NH])=O | 96.1
C-N: CCCCCC[NH] + C[C]=O | 96.5
C-C: CCCCCCN[C]=O + [CH3] | 88.2
C-H: [CH2]CCCCCNC(C)=O + [H] | 101.7
C-H: C[CH]CCCCNC(C)=O + [H] | 98.9
C-H: CC[CH]CCCNC(C)=O + [H] | 99.0
C-H: CCC[CH]CCNC(C)=O + [H] | 98.8
C-H: CCCC[CH]CNC(C)=O + [H] | 99.1
C-H: CCCCC[CH]NC(C)=O + [H] | 94.3
N-H: CCCCCC[N]C(C)=O + [H] | 107.2
C-H: [CH2]C(=O)NCCCCCC + [H] | 98.5

CCCCCCOC(C)=O:

C-C: [CH3] + [CH2]CCCCOC(C)=O | 89.6
C-C: [CH2]C + [CH2]CCCOC(C)=O | 88.6
C-C: [CH2]CC + [CH2]CCOC(C)=O | 89.2
C-C: [CH2]CCC + [CH2]COC(C)=O | 90.1
C-C: [CH2]CCCC + [CH2]OC(C)=O | 89.5
C-O: [CH2]CCCCC + CC([O])=O | 89.3
C-O: CCCCCC[O] + C[C]=O | 100.0
C-C: CCCCCCO[C]=O + [CH3] | 93.9
C-H: [CH2]CCCCCOC(C)=O + [H] | 101.7
C-H: C[CH]CCCCOC(C)=O + [H] | 98.7
C-H: CC[CH]CCCOC(C)=O + [H] | 99.0
C-H: CCC[CH]CCOC(C)=O + [H] | 99.4
C-H: CCCC[CH]COC(C)=O + [H] | 99.8
C-H: CCCCC[CH]OC(C)=O + [H] | 98.1
C-H: [CH2]C(=O)OCCCCCC + [H] | 98.5

CCCCCCON=O:

C-C: [CH3] + [CH2]CCCCON=O | 89.5
C-C: [CH2]C + [CH2]CCCON=O | 88.6
C-C: [CH2]CC + [CH2]CCON=O | 89.1
C-C: [CH2]CCC + [CH2]CON=O | 90.1
C-C: [CH2]CCCC + [CH2]ON=O | 87.9
C-O: [CH2]CCCCC + [O]N=O | 60.4
N-O: CCCCCC[O] + [N]=O | 41.6
C-H: [CH2]CCCCCON=O + [H] | 101.6
C-H: C[CH]CCCCON=O + [H] | 98.7
C-H: CC[CH]CCCON=O + [H] | 99.0
C-H: CCC[CH]CCON=O + [H] | 99.1
C-H: CCCC[CH]CON=O + [H] | 99.7
C-H: CCCCC[CH]ON=O + [H] | 96.6